Computed conformers (isolated molecules, atoms numbered as in the SMILES, hydrogens last, from a machine-learned potential, ±0.004 eV)

**C=C/C=C/C=C\C=C\C(N)=O**

conformer: shape | ΔE (eV)
1: C1-C2-C3-C4 180°; C3-C4-C5-C6 -180°; C5-C6-C7-C8 -180°; C7-C8-C9-N10 -180°; C8-C9-N10-H21 -5° | 0.000
2: C1-C2-C3-C4 179°; C3-C4-C5-C6 180°; C5-C6-C7-C8 178°; C7-C8-C9-N10 -21°; C8-C9-N10-H21 -26° | 0.074
3: C1-C2-C3-C4 -27°; C3-C4-C5-C6 -180°; C5-C6-C7-C8 180°; C7-C8-C9-N10 -179°; C8-C9-N10-H21 9° | 0.134
4: C1-C2-C3-C4 -180°; C3-C4-C5-C6 -175°; C5-C6-C7-C8 39°; C7-C8-C9-N10 -178°; C8-C9-N10-H21 173° | 0.148

**CO[C@@H]1CS[C@@H](C(C)(C)CBr)[C@H](C(F)(F)F)C1**

1: C1-O2-C3-C4 -160°; S5-C6-C7-C8 -172°; C6-C7-C10-Br11 -58°; C6-C12-C13-F14 -177° | 0.000
2: C1-O2-C3-C4 -68°; S5-C6-C7-C8 -171°; C6-C7-C10-Br11 -58°; C6-C12-C13-F14 57° | 0.019
3: C1-O2-C3-C4 -157°; S5-C6-C7-C8 69°; C6-C7-C10-Br11 -57°; C6-C12-C13-F14 -169°; O2 on C3 equatorial; C7 on C6 equatorial; C13 on C12 equatorial | 0.035
4: C1-O2-C3-C4 -65°; S5-C6-C7-C8 74°; C6-C7-C10-Br11 67°; C6-C12-C13-F14 -177° | 0.047
5: C1-O2-C3-C4 -157°; S5-C6-C7-C8 -171°; C6-C7-C10-Br11 -177°; C6-C12-C13-F14 -64° | 0.059

**CO[C@@H]1CS[C@H](C(C)(C)CBr)[C@H](C(F)(F)F)C1**

1: C1-O2-C3-C4 -76°; S5-C6-C7-C8 156°; C6-C7-C10-Br11 57°; C6-C12-C13-F14 160°; O2 on C3 equatorial; C7 on C6 axial; C13 on C12 equatorial | 0.000
2: C1-O2-C3-C4 -59°; S5-C6-C7-C8 -54°; C6-C7-C10-Br11 -56°; C6-C12-C13-F14 -163°; O2 on C3 axial; C7 on C6 equatorial; C13 on C12 axial | 0.011
3: C1-O2-C3-C4 -161°; S5-C6-C7-C8 -88°; C6-C7-C10-Br11 -61°; C6-C12-C13-F14 -79°; O2 on C3 equatorial; C7 on C6 axial; C13 on C12 equatorial | 0.044
4: C1-O2-C3-C4 -76°; S5-C6-C7-C8 -87°; C6-C7-C10-Br11 -177°; C6-C12-C13-F14 -78°; O2 on C3 equatorial; C7 on C6 axial; C13 on C12 equatorial | 0.089
5: C1-O2-C3-C4 -76°; S5-C6-C7-C8 37°; C6-C7-C10-Br11 177°; C6-C12-C13-F14 162°; O2 on C3 equatorial; C7 on C6 axial; C13 on C12 equatorial | 0.089

**O=CCBCCO**

1: O1-C2-C3-B4 118°; C2-C3-B4-C5 -155°; C3-B4-C5-C6 -135°; B4-C5-C6-O7 56°; C5-C6-O7-H16 -179° | 0.000
2: O1-C2-C3-B4 -82°; C2-C3-B4-C5 24°; C3-B4-C5-C6 -115°; B4-C5-C6-O7 45°; C5-C6-O7-H16 -175° | 0.023
3: O1-C2-C3-B4 118°; C2-C3-B4-C5 -152°; C3-B4-C5-C6 3°; B4-C5-C6-O7 -178°; C5-C6-O7-H16 -178° | 0.042
4: O1-C2-C3-B4 116°; C2-C3-B4-C5 -146°; C3-B4-C5-C6 -168°; B4-C5-C6-O7 60°; C5-C6-O7-H16 -73° | 0.052
5: O1-C2-C3-B4 -87°; C2-C3-B4-C5 21°; C3-B4-C5-C6 67°; B4-C5-C6-O7 45°; C5-C6-O7-H16 -174° | 0.066

16
O=CCBCCO conformer 1, 0.000 eV
O -1.421 3.589 0.239
C -1.359 2.541 -0.357
C -0.155 1.661 -0.396
B -0.386 0.241 0.222
C 0.778 -0.624 0.807
C 0.661 -2.057 0.329
O 0.635 -1.989 -1.097
H -2.242 2.155 -0.899
H 0.035 1.390 -1.448
H 0.725 2.179 -0.019
H -1.493 -0.212 0.232
H 0.680 -0.603 1.900
H 1.765 -0.227 0.568
H -0.265 -2.502 0.704
H 1.502 -2.667 0.665
H 0.540 -2.874 -1.450

16
O=CCBCCO conformer 2, 0.023 eV
O 0.674 -0.640 -2.610
C -0.264 -0.048 -2.126
C -0.142 1.219 -1.345
B 0.246 1.006 0.165
C 0.994 -0.261 0.709
C -0.012 -0.924 1.636
O -1.250 -0.911 0.909
H -1.283 -0.460 -2.217
H -1.036 1.834 -1.443
H 0.709 1.788 -1.743
H -0.014 1.884 0.935
H 1.298 -0.955 -0.074
H 1.878 0.018 1.287
H -0.118 -0.348 2.558
H 0.270 -1.947 1.889
H -1.949 -1.253 1.468

16
O=CCBCCO conformer 3, 0.042 eV
O -0.233 2.710 2.301
C 0.649 2.153 1.694
C 0.552 0.760 1.158
B 0.671 0.694 -0.406
C 0.012 -0.414 -1.279
C -0.845 -1.442 -0.579
O -1.307 -2.368 -1.553
H 1.596 2.679 1.472
H 1.463 0.225 1.474
H -0.308 0.245 1.582
H 1.347 1.518 -0.949
H 0.809 -0.921 -1.836
H -0.575 0.081 -2.062
H -1.691 -0.954 -0.085
H -0.263 -1.958 0.191
H -1.876 -3.007 -1.122

16
O=CCBCCO conformer 4, 0.052 eV
O 0.524 -2.376 -2.841
C 0.185 -1.252 -2.564
C -0.661 -0.894 -1.384
B 0.092 -0.001 -0.339
C -0.182 -0.123 1.190
C 0.406 0.977 2.057
O -0.099 2.257 1.699
H 0.525 -0.397 -3.177
H -1.135 -1.780 -0.964
H -1.449 -0.212 -1.742
H 0.887 0.796 -0.755
H 0.233 -1.098 1.489
H -1.257 -0.214 1.373
H 0.136 0.840 3.102
H 1.498 0.967 1.993
H 0.299 2.509 0.864

**O=C(/C=C\[C@@H](O)CF)C1CCC1**

1: O1-C2-C3-C4 -16°; C3-C4-C5-O6 66°; C4-C5-O6-H16 -70°; C4-C5-C7-F8 58°; O1-C2-C9-C10 2°; hydrogen bond O6-H···O1 1.90 Å | 0.000
2: O1-C2-C3-C4 16°; C3-C4-C5-O6 156°; C4-C5-O6-H16 172°; C4-C5-C7-F8 -174°; O1-C2-C9-C10 3° | 0.011
3: O1-C2-C3-C4 -16°; C3-C4-C5-O6 66°; C4-C5-O6-H16 -70°; C4-C5-C7-F8 58°; O1-C2-C9-C10 -1°; hydrogen bond O6-H···O1 1.90 Å | 0.014
4: O1-C2-C3-C4 16°; C3-C4-C5-O6 157°; C4-C5-O6-H16 172°; C4-C5-C7-F8 -174°; O1-C2-C9-C10 1° | 0.021
5: O1-C2-C3-C4 15°; C3-C4-C5-O6 157°; C4-C5-O6-H16 172°; C4-C5-C7-F8 -174°; O1-C2-C9-C10 -102° | 0.024

**CO[C@@]1(OCC(C)C)C[C@@H]2[C@@H](CN)SC[C@]2(C)C1**

1: C1-O2-C3-O4 58°; O2-C3-O4-C5 58°; C3-O4-C5-C6 174°; O4-C5-C6-C7 -61°; C10-C11-C12-N13 176° | 0.000
2: C1-O2-C3-O4 -66°; O2-C3-O4-C5 -61°; C3-O4-C5-C6 114°; O4-C5-C6-C7 178°; C10-C11-C12-N13 -179° | 0.011
3: C1-O2-C3-O4 56°; O2-C3-O4-C5 60°; C3-O4-C5-C6 -176°; O4-C5-C6-C7 176°; C10-C11-C12-N13 -70° | 0.039
4: C1-O2-C3-O4 -61°; O2-C3-O4-C5 -62°; C3-O4-C5-C6 174°; O4-C5-C6-C7 -63°; C10-C11-C12-N13 179° | 0.060
5: C1-O2-C3-O4 -61°; O2-C3-O4-C5 -61°; C3-O4-C5-C6 177°; O4-C5-C6-C7 61°; C10-C11-C12-N13 60° | 0.061